# Binding of pairs of molecules, computed (isolated molecules, best geometry found, against the relaxed molecules far apart, ±0.4 kJ/mol)

pair	interaction energy (kJ/mol)	closest contact
C=C=CCl with FC(F)F (fluoroform)	-13.5	H···F 2.65 Å
CC[C@@H](Br)CCl with N (ammonia)	-14.7	H···N 2.56 Å
C#CCO[SiH3] with Clc1ccccc1 (chlorobenzene)	-15.8	H···C 2.82 Å
O=C[O-] (formate) with ClC(Cl)Cl (chloroform)	-79.5	O···H 1.82 Å